Bond strengths, calculated (isolated molecules, 298.15 K, machine-learned potential, ±0.019 eV)

N#CCO[SiH3]

bond,radicals formed,bond dissociation enthalpy (eV)
C-C,[C]#N + [CH2]O[SiH3],4.903
C-O,[CH2]C#N + [O][SiH3],3.654
O-Si,N#CC[O] + [SiH3],4.907
C-H,N#C[CH]O[SiH3] + hydrogen atom ([H]),3.771
Si-H,N#CCO[SiH2] + hydrogen atom ([H]),4.038

C=CCCCN(C)C

bond,radicals formed,bond dissociation enthalpy (eV)
C-C,vinyl radical ([CH]=C) + [CH2]CCN(C)C,4.359
C-C,allyl radical ([CH2]C=C) + [CH2]CN(C)C,3.237
C-C,[CH2]CC=C + [CH2]N(C)C,3.530
C-N,[CH2]CCC=C + C[N]C,3.453
C-N,C=CCCC[N]C + methyl radical ([CH3]),3.373
C-H,[CH]=CCCCN(C)C + hydrogen atom ([H]),4.830
C-H,C=[C]CCCN(C)C + hydrogen atom ([H]),4.660
C-H,C=C[CH]CCN(C)C + hydrogen atom ([H]),3.707
C-H,C=CC[CH]CN(C)C + hydrogen atom ([H]),4.300
C-H,C=CCC[CH]N(C)C + hydrogen atom ([H]),4.002
C-H,[CH2]N(C)CCCC=C + hydrogen atom ([H]),3.999